Molecules relaxed and distorted, calculated positions (Å). Atoms in the order of the SMILES, hydrogens last

**NC[C@H]1CN1c1ccc(F)cc1**

431 meV higher:
N1: at (2.342, 2.068, -0.320)
C2: at (1.813, 1.991, 1.044)
C3: at (0.988, 0.760, 1.185)
C4: at (-0.246, 0.775, 1.963)
N5: at (-0.282, 0.809, 0.503)
C6: at (-0.734, -0.301, -0.196)
C7: at (0.129, -0.864, -1.217)
C8: at (-0.280, -1.931, -1.938)
C9: at (-1.530, -2.461, -1.731)
F10: at (-1.933, -3.501, -2.425)
C11: at (-2.421, -1.967, -0.790)
C12: at (-1.928, -0.889, 0.005)
H13: at (2.956, 2.850, -0.418)
H14: at (1.537, 2.164, -0.961)
H15: at (2.666, 1.956, 1.766)
H16: at (1.218, 2.889, 1.321)
H17: at (1.485, -0.178, 1.108)
H18: at (-0.601, 1.649, 2.492)
H19: at (-0.569, -0.211, 2.412)
H20: at (1.114, -0.425, -1.348)
H21: at (0.349, -2.386, -2.690)
H22: at (-3.355, -2.421, -0.616)
H23: at (-2.622, -0.434, 0.808)

Relaxed:
N1: at (2.343, 2.063, -0.316)
C2: at (1.817, 2.023, 1.047)
C3: at (0.984, 0.787, 1.193)
C4: at (-0.279, 0.758, 1.969)
N5: at (-0.303, 0.826, 0.510)
C6: at (-0.708, -0.326, -0.204)
C7: at (0.126, -0.868, -1.180)
C8: at (-0.294, -1.954, -1.940)
C9: at (-1.550, -2.482, -1.708)
F10: at (-1.959, -3.537, -2.438)
C11: at (-2.398, -1.965, -0.746)
C12: at (-1.969, -0.879, 0.009)
H13: at (2.965, 2.852, -0.434)
H14: at (1.571, 2.201, -0.957)
H15: at (2.655, 1.983, 1.743)
H16: at (1.203, 2.891, 1.308)
H17: at (1.523, -0.152, 1.115)
H18: at (-0.620, 1.649, 2.479)
H19: at (-0.564, -0.184, 2.421)
H20: at (1.106, -0.437, -1.341)
H21: at (0.339, -2.388, -2.698)
H22: at (-3.371, -2.407, -0.595)
H23: at (-2.617, -0.453, 0.762)

**N#C/C=C\c1cccc(Br)c1**

6263 meV higher:
N1: at (-1.813, 3.397, 0.512)
C2: at (-1.522, 2.798, -0.267)
C3: at (-1.358, 2.017, -1.547)
C4: at (-0.685, 0.683, -1.494)
C5: at (-0.029, -0.082, -0.395)
C6: at (-0.196, 0.300, 0.906)
C7: at (0.591, -0.446, 1.949)
C8: at (1.267, -1.581, 1.501)
C9: at (1.145, -1.983, 0.234)
Br10: at (1.805, -3.696, -0.364)
C11: at (0.541, -1.228, -0.729)
H12: at (-1.455, 2.130, -2.334)
H13: at (-0.677, 0.107, -2.456)
H14: at (-0.559, 1.333, 1.205)
H15: at (0.266, -0.083, 2.959)
H16: at (1.658, -2.226, 2.182)
H17: at (0.744, -1.583, -1.834)

Relaxed:
N1: at (-1.798, 3.396, 0.511)
C2: at (-1.574, 2.701, -0.389)
C3: at (-1.321, 1.877, -1.525)
C4: at (-0.669, 0.700, -1.519)
C5: at (-0.059, -0.042, -0.417)
C6: at (-0.086, 0.357, 0.925)
C7: at (0.530, -0.421, 1.896)
C8: at (1.181, -1.605, 1.561)
C9: at (1.202, -1.997, 0.230)
Br10: at (2.073, -3.600, -0.254)
C11: at (0.593, -1.236, -0.753)
H12: at (-1.700, 2.261, -2.461)
H13: at (-0.572, 0.221, -2.486)
H14: at (-0.583, 1.267, 1.221)
H15: at (0.503, -0.104, 2.928)
H16: at (1.658, -2.211, 2.316)
H17: at (0.624, -1.562, -1.783)